# Electron affinities of radicals, calculated (isolated molecules, 298.15 K, ±0.02 eV)

radical,anion,electron affinity (eV)
[NH]CCc1cccc(Cl)c1,[NH-]CCc1cccc(Cl)c1,1.115
O=C[CH]CCc1ccc([N+](=O)[O-])cc1,O=C[CH-]CCc1ccc([N+](=O)[O-])cc1,2.335
CSC=Cc1cccc([O])c1,CSC=Cc1cccc([O-])c1,2.454
C#CC(CS(C)(=O)=O)OC([CH2])=O,C#CC(CS(C)(=O)=O)OC([CH2-])=O,2.482
C#CC(CS([CH2])(=O)=O)OC(C)=O,C#CC(CS([CH2-])(=O)=O)OC(C)=O,2.528
C#CC([CH]S(C)(=O)=O)OC(C)=O,C#CC([CH-]S(C)(=O)=O)OC(C)=O,2.723
[C]#CC(CS(C)(=O)=O)OC(C)=O,[C-]#CC(CS(C)(=O)=O)OC(C)=O,3.854